Conformers of O=C(O[C@@H]1CCNC1)C1CCCC1 (computed, isolated molecules, atoms numbered as in the SMILES, hydrogens last, ±0.4 kJ/mol)

| conformer | shape | ΔE (kJ/mol) |
| --- | --- | --- |
| 1 | O1-C2-O3-C4 2°; C2-O3-C4-C5 -174°; O1-C2-C9-C10 16° | 0.0 |
| 2 | O1-C2-O3-C4 2°; C2-O3-C4-C5 -174°; O1-C2-C9-C10 25° | 0.1 |
| 3 | O1-C2-O3-C4 -2°; C2-O3-C4-C5 -171°; O1-C2-C9-C10 91° | 1.0 |
| 4 | O1-C2-O3-C4 -2°; C2-O3-C4-C5 -81°; O1-C2-C9-C10 98° | 1.7 |
| 5 | O1-C2-O3-C4 1°; C2-O3-C4-C5 -172°; O1-C2-C9-C10 138° | 2.9 |